**Bond strengths (computed, gas phase, 298.15 K, some bonds left out, ±0.5 kcal/mol)**

**CC(=O)NC1CC=CCC1**

bond,radicals formed,bond dissociation enthalpy (kcal/mol)
C-C,methyl radical ([CH3]) + O=[C]NC1CC=CCC1,87.9
C-N,acetyl radical (C[C]=O) + [NH]C1CC=CCC1,96.9
C-N,CC([NH])=O + [CH]1CC=CCC1,96.5
C-H,[CH2]C(=O)NC1CC=CCC1 + hydrogen atom ([H]),98.4
N-H,CC(=O)[N]C1CC=CCC1 + hydrogen atom ([H]),107.4
C-H,CC(=O)N[C]1CC=CCC1 + hydrogen atom ([H]),95.3
C-H,CC(=O)NC1[CH]C=CCC1 + hydrogen atom ([H]),84.7
C-H,CC(=O)NC1C[C]=CCC1 + hydrogen atom ([H]),109.6
C-H,CC(=O)NC1CC=[C]CC1 + hydrogen atom ([H]),109.3
C-H,CC(=O)NC1C[CH]C=CC1 + hydrogen atom ([H]),83.7
C-H,CC(=O)NC1[CH]CC=CC1 + hydrogen atom ([H]),99.7

**CC1C(O)CCSCCC1CNc1ncc[nH]1**

bond,radicals formed,bond dissociation enthalpy (kcal/mol)
C-C,methyl radical ([CH3]) + OC1[CH]C(CNc2ncc[nH]2)CCSCC1,81.3
C-O,CC1[CH]CCSCCC1CNc1ncc[nH]1 + hydroxyl radical ([OH]),94.3
C-C,CC1[CH]CCSCCC1O + [CH2]Nc1ncc[nH]1,80.8
C-N,[CH2]C1CCSCCC(O)C1C + [NH]c1ncc[nH]1,69.3
C-N,CC1C(O)CCSCCC1C[NH] + [c]1ncc[nH]1,108.7
C-H,[CH2]C1C(O)CCSCCC1CNc1ncc[nH]1 + hydrogen atom ([H]),100.3
C-H,C[C]1C(O)CCSCCC1CNc1ncc[nH]1 + hydrogen atom ([H]),88.6
C-H,CC1[C](O)CCSCCC1CNc1ncc[nH]1 + hydrogen atom ([H]),92.0
O-H,CC1C([O])CCSCCC1CNc1ncc[nH]1 + hydrogen atom ([H]),106.8
C-H,CC1C(O)[CH]CSCCC1CNc1ncc[nH]1 + hydrogen atom ([H]),95.6
C-H,CC1C(O)C[CH]SCCC1CNc1ncc[nH]1 + hydrogen atom ([H]),94.7
C-H,CC1C(O)CCS[CH]CC1CNc1ncc[nH]1 + hydrogen atom ([H]),92.2
C-H,CC1C(O)CCSC[CH]C1CNc1ncc[nH]1 + hydrogen atom ([H]),98.1
C-H,CC1[C](CNc2ncc[nH]2)CCSCCC1O + hydrogen atom ([H]),95.4
C-H,CC1C(O)CCSCCC1[CH]Nc1ncc[nH]1 + hydrogen atom ([H]),92.2
N-H,CC1C(O)CCSCCC1C[N]c1ncc[nH]1 + hydrogen atom ([H]),81.3
C-H,CC1C(O)CCSCCC1CNc1n[c]c[nH]1 + hydrogen atom ([H]),117.9
C-H,CC1C(O)CCSCCC1CNc1nc[c][nH]1 + hydrogen atom ([H]),120.2
N-H,CC1C(O)CCSCCC1CNC1=NC=C[N]1 + hydrogen atom ([H]),79.5

**CCNCOC(C)=O**

bond,radicals formed,bond dissociation enthalpy (kcal/mol)
C-C,methyl radical ([CH3]) + [CH2]NCOC(C)=O,83.4
C-N,ethyl radical ([CH2]C) + CC(=O)OC[NH],86.8
C-N,CC[NH] + [CH2]OC(C)=O,88.2
C-O,[CH2]NCC + CC([O])=O,87.2
C-O,CCNC[O] + acetyl radical (C[C]=O),100.7
C-C,CCNCO[C]=O + methyl radical ([CH3]),92.7
C-H,[CH2]CNCOC(C)=O + hydrogen atom ([H]),101.8
C-H,C[CH]NCOC(C)=O + hydrogen atom ([H]),93.1
N-H,CC[N]COC(C)=O + hydrogen atom ([H]),99.6
C-H,CCN[CH]OC(C)=O + hydrogen atom ([H]),97.9
C-H,[CH2]C(=O)OCNCC + hydrogen atom ([H]),98.4

**N#CCC(F)c1ccc(F)cc1**

bond,radicals formed,bond dissociation enthalpy (kcal/mol)
C-C,[C]#N + [CH2]C(F)c1ccc(F)cc1,120.9
C-C,[CH2]C#N + F[CH]c1ccc(F)cc1,72.1
C-F,N#CC[CH]c1ccc(F)cc1 + fluorine atom ([F]),102.1
C-C,N#CC[CH]F + Fc1cc[c]cc1,105.4
C-F,N#CCC(F)c1cc[c]cc1 + fluorine atom ([F]),126.6
C-H,N#C[CH]C(F)c1ccc(F)cc1 + hydrogen atom ([H]),95.0
C-H,N#CC[C](F)c1ccc(F)cc1 + hydrogen atom ([H]),90.0
C-H,N#CCC(F)c1[c]cc(F)cc1 + hydrogen atom ([H]),113.4
C-H,N#CCC(F)c1c[c]c(F)cc1 + hydrogen atom ([H]),115.5

**O=C(CBr)NCC1CC1**

bond,radicals formed,bond dissociation enthalpy (kcal/mol)
C-C,O=[C]NCC1CC1 + [CH2]Br,86.8
C-Br,[CH2]C(=O)NCC1CC1 + bromine atom ([Br]),66.9
C-N,O=[C]CBr + [NH]CC1CC1,98.0
C-N,[NH]C(=O)CBr + [CH2]C1CC1,96.2
C-C,[CH2]NC(=O)CBr + [CH]1CC1,92.9
C-H,O=C([CH]Br)NCC1CC1 + hydrogen atom ([H]),94.5
N-H,O=C(CBr)[N]CC1CC1 + hydrogen atom ([H]),109.4
C-H,O=C(CBr)N[CH]C1CC1 + hydrogen atom ([H]),92.3
C-H,O=C(CBr)NC[C]1CC1 + hydrogen atom ([H]),106.9
C-H,O=C(CBr)NCC1[CH]C1 + hydrogen atom ([H]),109.0

**CC(=O)NCC(=O)Br**

bond,radicals formed,bond dissociation enthalpy (kcal/mol)
C-C,methyl radical ([CH3]) + O=[C]NCC(=O)Br,90.1
C-N,acetyl radical (C[C]=O) + [NH]CC(=O)Br,96.3
C-N,CC([NH])=O + [CH2]C(=O)Br,90.3
C-Br,CC(=O)NC[C]=O + bromine atom ([Br]),69.8
C-H,[CH2]C(=O)NCC(=O)Br + hydrogen atom ([H]),98.6
N-H,CC(=O)[N]CC(=O)Br + hydrogen atom ([H]),108.7
C-H,CC(=O)N[CH]C(=O)Br + hydrogen atom ([H]),81.8

**C=C(C)C=C(O)CF**

bond,radicals formed,bond dissociation enthalpy (kcal/mol)
C-C,C=[C]C=C(O)CF + methyl radical ([CH3]),89.4
C-C,C=[C]C + [CH]=C(O)CF,114.8
C-O,C=C(C)C=[C]CF + hydroxyl radical ([OH]),109.1
C-C,C=C(C)C=[C]O + [CH2]F,101.2
C-F,[CH2]C(O)=CC(=C)C + fluorine atom ([F]),94.2
C-H,[CH]=C(C)C=C(O)CF + hydrogen atom ([H]),108.8
C-H,[CH2]C(=C)C=C(O)CF + hydrogen atom ([H]),89.3
C-H,C=C(C)[C]=C(O)CF + hydrogen atom ([H]),106.0
O-H,C=C(C)C=C([O])CF + hydrogen atom ([H]),75.7
C-H,C=C(C)C=C(O)[CH]F + hydrogen atom ([H]),83.2

**O=C(O)c1cncc(C(=O)O)c1**

bond,radicals formed,bond dissociation enthalpy (kcal/mol)
C-O,O=[C]c1cncc(C(=O)O)c1 + hydroxyl radical ([OH]),110.1
C-C,O=[C]O + O=C(O)c1c[c]cnc1,106.0
O-H,[O]C(=O)c1cncc(C(=O)O)c1 + hydrogen atom ([H]),110.8
C-H,O=C(O)c1[c]ncc(C(=O)O)c1 + hydrogen atom ([H]),108.7
C-H,O=C(O)c1[c]c(C(=O)O)cnc1 + hydrogen atom ([H]),114.7